# Computed deprotonation enthalpies (isolated molecules, 298.15 K, from a machine-learned potential, ±0.5 kcal/mol)

## C=CCC(O)CC#N

ion formed,atom,deprotonation enthalpy (kcal/mol)
C=CCC([O-])CC#N,O,358.0
C=CCC(O)[CH-]C#N,C,362.9

## CCCSC(=O)CF

ion formed,atom,deprotonation enthalpy (kcal/mol)
CCCSC(=O)[CH-]F,C,360.2

## O=C(O)Nc1nnno1

ion formed,atom,deprotonation enthalpy (kcal/mol)
O=C(O)[N-]c1nnno1,N,320.1
O=C([O-])Nc1nnno1,O,320.8